Effects of one substituent, calculated (isolated molecules, 298.15 K, machine-learned potential, ±0.02 eV)

Bond dissociation enthalpy:

substituent: molecule | product | bond dissociation enthalpy (eV)
- 2-furyl: O=C(Cc1cccs1)NCc1ccco1 | O=C(Cc1cccs1)N[CH]c1ccco1 + [H] | 3.446
- silyl: O=C(Cc1cccs1)NC[SiH3] | O=C(Cc1cccs1)N[CH][SiH3] + [H] | 3.818
- fluoromethyl: O=C(Cc1cccs1)NCCF | O=C(Cc1cccs1)N[CH]CF + [H] | 4.053
- H: CNC(=O)Cc1cccs1 | [CH2]NC(=O)Cc1cccs1 + [H] | 4.057
- acetamido: CC(=O)NCNC(=O)Cc1cccs1 | CC(=O)N[CH]NC(=O)Cc1cccs1 + [H] | 4.074
- trifluoromethyl: O=C(Cc1cccs1)NCC(F)(F)F | O=C(Cc1cccs1)N[CH]C(F)(F)F + [H] | 4.107

Deprotonation enthalpy:

substituent: molecule | product | deprotonation enthalpy (eV)
- chloromethyl: CS(=O)C(=O)CCC(=O)CCl | CS(=O)C(=O)[CH-]CC(=O)CCl | 14.485
- trimethylsilyl: CS(=O)C(=O)CCC(=O)[Si](C)(C)C | CS(=O)C(=O)[CH-]CC(=O)[Si](C)(C)C | 14.607
- H: CS(=O)C(=O)CCC=O | CS(=O)C(=O)[CH-]CC=O | 14.677
- 4-aminophenyl: CS(=O)C(=O)CCC(=O)c1ccc(N)cc1 | CS(=O)C(=O)[CH-]CC(=O)c1ccc(N)cc1 | 14.692
- propynyl: CC#CC(=O)CCC(=O)S(C)=O | CC#CC(=O)C[CH-]C(=O)S(C)=O | 14.739
- phenoxy: CS(=O)C(=O)CCC(=O)Oc1ccccc1 | CS(=O)C(=O)[CH-]CC(=O)Oc1ccccc1 | 14.778

Proton affinity:

substituent: molecule | product | proton affinity (eV)
- chloromethyl: NC(CCl)CC1CCC1 | [NH3+]C(CCl)CC1CCC1 | 9.604
- H: NCCC1CCC1 | [NH3+]CCC1CCC1 | 9.650
- vinyl: C=CC(N)CC1CCC1 | C=CC([NH3+])CC1CCC1 | 9.668
- 4-fluorophenyl: NC(CC1CCC1)c1ccc(F)cc1 | [NH3+]C(CC1CCC1)c1ccc(F)cc1 | 9.671
- 4-aminophenyl: Nc1ccc(C(N)CC2CCC2)cc1 | Nc1ccc(C([NH3+])CC2CCC2)cc1 | 9.964
- aminomethyl: NCC(N)CC1CCC1 | NCC([NH3+])CC1CCC1 | 10.111